# Conformers of CCCC(=O)/N=C/c1ccncc1 (computed, gas phase, atoms numbered as in the SMILES, hydrogens last, ±0.1 kcal/mol)

conformer  shape                                                                    relative energy (kcal/mol)
1          C1-C2-C3-C4 70°; C2-C3-C4-O5 15°; C3-C4-N6-C7 138°; N6-C7-C8-C9 1°       0.00
2          C1-C2-C3-C4 -61°; C2-C3-C4-O5 127°; C3-C4-N6-C7 136°; N6-C7-C8-C9 0°     0.30
3          C1-C2-C3-C4 -64°; C2-C3-C4-O5 101°; C3-C4-N6-C7 -141°; N6-C7-C8-C9 178°  0.69
4          C1-C2-C3-C4 180°; C2-C3-C4-O5 0°; C3-C4-N6-C7 -179°; N6-C7-C8-C9 -1°     1.00